Enthalpies of homolysis (calculated, gas phase, 298.15 K, machine-learned potential, ±0.5 kcal/mol)

N#CCCC(CN)C1CC1:

bond	radicals formed	enthalpy of homolysis (kcal/mol)
C-C	[C]#N + [CH2]CC(CN)C1CC1	123.0
C-C	[CH2]C#N + [CH2]C(CN)C1CC1	84.3
C-C	[CH2]CC#N + NC[CH]C1CC1	89.0
C-C	N#CCC[CH]C1CC1 + [CH2]N	80.1
C-N	[CH2]C(CCC#N)C1CC1 + amino radical, [NH2]	86.0
C-C	N#CCC[CH]CN + [CH]1CC1	98.2
C-H	N#C[CH]CC(CN)C1CC1 + hydrogen atom, [H]	93.3
C-H	N#CC[CH]C(CN)C1CC1 + hydrogen atom, [H]	99.8
C-H	N#CCC[C](CN)C1CC1 + hydrogen atom, [H]	96.7
C-H	N#CCCC([CH]N)C1CC1 + hydrogen atom, [H]	93.3
N-H	N#CCCC(C[NH])C1CC1 + hydrogen atom, [H]	99.2
C-H	N#CCCC(CN)[C]1CC1 + hydrogen atom, [H]	106.0
C-H	N#CCCC(CN)C1[CH]C1 + hydrogen atom, [H]	108.7

CC#CC(C)=NO:

bond	radicals formed	enthalpy of homolysis (kcal/mol)
C-C	methyl radical, [CH3] + [C]#CC(C)=NO	125.2
C-C	[C]#CC + C[C]=NO	130.3
C-C	CC#C[C]=NO + methyl radical, [CH3]	93.1
N-O	CC#CC(C)=[N] + hydroxyl radical, [OH]	63.8
C-H	[CH2]C#CC(C)=NO + hydrogen atom, [H]	88.6
C-H	[CH2]C(C#CC)=NO + hydrogen atom, [H]	89.7
O-H	CC#CC(C)=N[O] + hydrogen atom, [H]	85.1

CC(C)(C)CC=CCON=O:

bond	radicals formed	enthalpy of homolysis (kcal/mol)
C-C	methyl radical, [CH3] + C[C](C)CC=CCON=O	87.6
C-C	tert-butyl radical, C[C](C)C + [CH2]C=CCON=O	72.7
C-C	[CH2]C(C)(C)C + [CH]=CCON=O	102.5
C-C	[CH]=CCC(C)(C)C + [CH2]ON=O	99.0
C-O	[CH2]C=CCC(C)(C)C + [O]N=O	44.9
N-O	CC(C)(C)CC=CC[O] + [N]=O	41.9
C-H	[CH2]C(C)(C)CC=CCON=O + hydrogen atom, [H]	102.2
C-H	CC(C)(C)[CH]C=CCON=O + hydrogen atom, [H]	88.5
C-H	CC(C)(C)C[C]=CCON=O + hydrogen atom, [H]	107.8
C-H	CC(C)(C)CC=[C]CON=O + hydrogen atom, [H]	110.0
C-H	CC(C)(C)CC=C[CH]ON=O + hydrogen atom, [H]	82.5

C=CCC(=O)C(C)=O:

bond	radicals formed	enthalpy of homolysis (kcal/mol)
C-C	vinyl radical, [CH]=C + [CH2]C(=O)C(C)=O	92.7
C-C	allyl radical, [CH2]C=C + CC(=O)[C]=O	68.7
C-C	C=CC[C]=O + acetyl radical, C[C]=O	73.2
C-C	C=CCC(=O)[C]=O + methyl radical, [CH3]	84.5
C-H	[CH]=CCC(=O)C(C)=O + hydrogen atom, [H]	111.1
C-H	C=[C]CC(=O)C(C)=O + hydrogen atom, [H]	108.5
C-H	C=C[CH]C(=O)C(C)=O + hydrogen atom, [H]	79.1
C-H	[CH2]C(=O)C(=O)CC=C + hydrogen atom, [H]	94.9

COC(=O)CC(=O)NCc1ccccc1:

bond	radicals formed	enthalpy of homolysis (kcal/mol)
C-O	methyl radical, [CH3] + [O]C(=O)CC(=O)NCc1ccccc1	89.9
C-O	methoxy radical, C[O] + O=[C]CC(=O)NCc1ccccc1	101.6
C-C	CO[C]=O + [CH2]C(=O)NCc1ccccc1	90.9
C-C	[CH2]C(=O)OC + O=[C]NCc1ccccc1	84.9
C-N	COC(=O)C[C]=O + [NH]Cc1ccccc1	100.5
C-N	COC(=O)CC([NH])=O + benzyl radical, [CH2]c1ccccc1	86.3
C-C	[CH2]NC(=O)CC(=O)OC + phenyl radical, [c]1ccccc1	95.8
C-H	[CH2]OC(=O)CC(=O)NCc1ccccc1 + hydrogen atom, [H]	99.9
C-H	COC(=O)[CH]C(=O)NCc1ccccc1 + hydrogen atom, [H]	92.7
N-H	COC(=O)CC(=O)[N]Cc1ccccc1 + hydrogen atom, [H]	109.4
C-H	COC(=O)CC(=O)N[CH]c1ccccc1 + hydrogen atom, [H]	81.7
C-H	COC(=O)CC(=O)NCc1[c]cccc1 + hydrogen atom, [H]	112.5
C-H	COC(=O)CC(=O)NCc1c[c]ccc1 + hydrogen atom, [H]	112.4
C-H	COC(=O)CC(=O)NCc1cc[c]cc1 + hydrogen atom, [H]	112.7

O=C(O)C(O)C(=O)CO:

bond	radicals formed	enthalpy of homolysis (kcal/mol)
C-O	O=[C]C(O)C(=O)CO + hydroxyl radical, [OH]	112.7
C-C	O=[C]O + O=C([CH]O)CO	74.2
C-O	O=C(O)[CH]C(=O)CO + hydroxyl radical, [OH]	89.8
C-C	O=C(O)[CH]O + O=[C]CO	71.7
C-C	O=[C]C(O)C(=O)O + [CH2]O	87.4
C-O	[CH2]C(=O)C(O)C(=O)O + hydroxyl radical, [OH]	89.2
O-H	[O]C(=O)C(O)C(=O)CO + hydrogen atom, [H]	114.9
C-H	O=C(O)[C](O)C(=O)CO + hydrogen atom, [H]	78.0
O-H	[O]C(C(=O)O)C(=O)CO + hydrogen atom, [H]	111.1
C-H	O=C(O)C(O)C(=O)[CH]O + hydrogen atom, [H]	81.1
O-H	[O]CC(=O)C(O)C(=O)O + hydrogen atom, [H]	110.1

C=CCC=CC(=O)CC=O:

bond	radicals formed	enthalpy of homolysis (kcal/mol)
C-C	vinyl radical, [CH]=C + [CH2]C=CC(=O)CC=O	83.5
C-C	allyl radical, [CH2]C=C + [CH]=CC(=O)CC=O	87.5
C-C	[CH]=CCC=C + O=[C]CC=O	98.2
C-C	C=CCC=C[C]=O + [CH2]C=O	75.4
C-C	[CH2]C(=O)C=CCC=C + formyl radical, [CH]=O	77.4
C-H	[CH]=CCC=CC(=O)CC=O + hydrogen atom, [H]	111.5
C-H	C=[C]CC=CC(=O)CC=O + hydrogen atom, [H]	108.7
C-H	C=C[CH]C=CC(=O)CC=O + hydrogen atom, [H]	75.7
C-H	C=CC[C]=CC(=O)CC=O + hydrogen atom, [H]	108.1
C-H	C=CCC=[C]C(=O)CC=O + hydrogen atom, [H]	110.9
C-H	C=CCC=CC(=O)[CH]C=O + hydrogen atom, [H]	90.4
C-H	C=CCC=CC(=O)C[C]=O + hydrogen atom, [H]	90.5